Calculated bond lengths and angles of C=CC[C@@](C)(CC(C)C)[C@H]1[C@@H]2CCC[C@@H]2CC[C@H]1[N+](=O)[O-] (isolated molecules, atoms numbered as in the SMILES, hydrogens last)

bond: length (Å)
C1=C2: 1.334
C2-C3: 1.500
C3-C4: 1.551
C4-C5: 1.536
C4-C6: 1.546
C6-C7: 1.536
C7-C8: 1.527
C7-C9: 1.526
C4-C10: 1.571
C10-C11: 1.542
C11-C12: 1.538
C12-C13: 1.525
C13-C14: 1.523
C14-C15: 1.536
C15-C16: 1.517
C16-C17: 1.521
C17-C18: 1.541
C18-N19: 1.507
N19=O20: 1.225
N19-O21: 1.222
C18-C10: 1.545
C15-C11: 1.568

angle: value (degrees)
C1-C2-C3: 124.5
C2-C3-C4: 115.2
C3-C4-C5: 107.1
C3-C4-C6: 109.7
C3-C4-C10: 109.3
C5-C4-C6: 110.1
C5-C4-C10: 109.3
C6-C4-C10: 111.1
C4-C6-C7: 119.9
C6-C7-C8: 107.8
C6-C7-C9: 115.1
C8-C7-C9: 109.0
C4-C10-C11: 117.6
C4-C10-C18: 114.0